A relaxed molecule, computed positions (bohr). Atoms in no particular order

C1: at (-1.034, -0.280, -5.384)
C2: at (2.837, 1.720, 5.574)
H3: at (0.934, 2.762, -3.589)
C4: at (-0.005, -0.138, -0.916)
C5: at (-1.196, -2.480, -0.616)
H6: at (-1.313, -3.340, 1.232)
C7: at (1.690, 0.284, 3.473)
C8: at (-3.256, -3.981, -7.286)
H9: at (2.338, 5.629, 3.965)
H10: at (1.223, -1.667, 3.895)
H11: at (1.748, 3.154, 0.765)
H12: at (-0.795, 3.444, 6.861)
C13: at (1.190, 1.225, 1.180)
C14: at (-2.267, -3.716, -2.662)
C15: at (-2.184, -2.614, -5.049)
F16: at (-5.087, -5.593, -6.626)
F17: at (-4.231, -2.387, -8.990)
H18: at (4.329, 0.761, 6.594)
H19: at (4.714, 5.353, 6.455)
F20: at (-1.484, -5.338, -8.489)
H21: at (-0.986, 0.582, -7.234)
H22: at (-3.188, -5.517, -2.403)
C23: at (1.206, 3.314, 7.245)
F24: at (1.714, 3.304, 9.775)
C25: at (0.038, 0.943, -3.326)
C26: at (3.058, 4.576, 5.556)

Bonds of each atom but hydrogen, with their lengths:
C1: C15 2.623, H21 2.042, C25 2.623
C2: C7 2.791, H18 2.046, C23 2.827, C26 2.865
C4: C5 2.645, C13 2.771, C25 2.642
C5: C4 2.645, H6 2.042, C14 2.619
C7: C2 2.791, H10 2.050, C13 2.529
C8: C15 2.832, F16 2.527, F17 2.529, F20 2.535
C13: C4 2.771, C7 2.529, H11 2.051
C14: C5 2.619, C15 2.630, H22 2.039
C15: C1 2.623, C8 2.832, C14 2.630
F16: C8 2.527
F17: C8 2.529
F20: C8 2.535
C23: C2 2.827, H12 2.042, F24 2.581, C26 2.806
F24: C23 2.581
C25: C1 2.623, H3 2.045, C4 2.642
C26: C2 2.865, H9 2.039, H19 2.038, C23 2.806

Double bond: C7=C13
Aromatic bonds: C1:C15, C1:C25, C4:C5, C4:C25, C5:C14, C14:C15

SMILES: F[C@H]1C[C@@H]1/C=C/c1ccc(C(F)(F)F)cc1

Atoms in the order of the SMILES: F24, C23, C26, C2, C7, C13, C4, C5, C14, C15, C8, F17, F20, F16, C1, C25